**Conformers, calculated (gas phase, atoms numbered as in the SMILES, hydrogens last, machine-learned potential, ±0.004 eV)**

C(=C\c1ccncc1)/Cc1ccco1:

conformer	shape	energy above the lowest (eV)
1	C1-C2-C3-C4 11°; C2-C1-C9-C10 117°; C1-C9-C10-C11 -20°	0.000
2	C1-C2-C3-C4 -15°; C2-C1-C9-C10 116°; C1-C9-C10-C11 -19°	0.000
3	C1-C2-C3-C4 -10°; C2-C1-C9-C10 2°; C1-C9-C10-C11 -102°	0.001
4	C1-C2-C3-C4 -15°; C2-C1-C9-C10 -123°; C1-C9-C10-C11 -115°	0.006
5	C1-C2-C3-C4 13°; C2-C1-C9-C10 122°; C1-C9-C10-C11 -113°	0.011

C(=C\c1ccncc1)/Cc1cccs1:

conformer	shape	energy above the lowest (eV)
1	C1-C2-C3-C4 -2°; C2-C1-C9-C10 120°; C1-C9-C10-C11 126°	0.000
2	C1-C2-C3-C4 -166°; C2-C1-C9-C10 5°; C1-C9-C10-C11 -98°	0.004
3	C1-C2-C3-C4 174°; C2-C1-C9-C10 117°; C1-C9-C10-C11 -30°	0.011
4	C1-C2-C3-C4 -9°; C2-C1-C9-C10 -117°; C1-C9-C10-C11 35°	0.012
5	C1-C2-C3-C4 -172°; C2-C1-C9-C10 -120°; C1-C9-C10-C11 100°	0.029